## Bond dissociation enthalpies, computed (gas phase, 298.15 K, ±0.5 kcal/mol)

### CC(=O)OC(Cl)CO

bond	radicals formed	bond dissociation enthalpy (kcal/mol)
C-C	[CH3] (methyl radical) + O=[C]OC(Cl)CO	95.1
C-O	C[C]=O (acetyl radical) + [O]C(Cl)CO	96.2
C-O	CC([O])=O + OC[CH]Cl	88.1
C-Cl	CC(=O)O[CH]CO + [Cl] (chlorine atom)	84.3
C-C	CC(=O)O[CH]Cl + [CH2]O	88.3
C-O	[CH2]C(Cl)OC(C)=O + [OH] (hydroxyl radical)	95.0
C-H	[CH2]C(=O)OC(Cl)CO + [H] (hydrogen atom)	98.5
C-H	CC(=O)O[C](Cl)CO + [H] (hydrogen atom)	99.1
C-H	CC(=O)OC(Cl)[CH]O + [H] (hydrogen atom)	94.0
O-H	CC(=O)OC(Cl)C[O] + [H] (hydrogen atom)	106.7

### CN(C)C1CC(=O)N(C(C)(C)C)C1

bond	radicals formed	bond dissociation enthalpy (kcal/mol)
C-N	[CH3] (methyl radical) + C[N]C1CC(=O)N(C(C)(C)C)C1	78.7
C-N	C[N]C + CC(C)(C)N1C[CH]CC1=O	78.8
C-N	CN(C)C1C[N]C(=O)C1 + C[C](C)C (tert-butyl radical)	91.3
C-C	C[C](C)N1CC(N(C)C)CC1=O + [CH3] (methyl radical)	83.2
C-H	[CH2]N(C)C1CC(=O)N(C(C)(C)C)C1 + [H] (hydrogen atom)	93.4
C-H	CN(C)[C]1CC(=O)N(C(C)(C)C)C1 + [H] (hydrogen atom)	91.4
C-H	CN(C)C1[CH]C(=O)N(C(C)(C)C)C1 + [H] (hydrogen atom)	96.6
C-H	[CH2]C(C)(C)N1CC(N(C)C)CC1=O + [H] (hydrogen atom)	103.0
C-H	CN(C)C1[CH]N(C(C)(C)C)C(=O)C1 + [H] (hydrogen atom)	92.2

### NC1CC(C2CC2)C(=O)O1

bond	radicals formed	bond dissociation enthalpy (kcal/mol)
C-N	[NH2] (amino radical) + O=C1O[CH]CC1C1CC1	91.8
C-C	NC1C[CH]C(=O)O1 + [CH]1CC1	93.6
N-H	[NH]C1CC(C2CC2)C(=O)O1 + [H] (hydrogen atom)	103.9
C-H	N[C]1CC(C2CC2)C(=O)O1 + [H] (hydrogen atom)	96.2
C-H	NC1[CH]C(C2CC2)C(=O)O1 + [H] (hydrogen atom)	100.0
C-H	NC1C[C](C2CC2)C(=O)O1 + [H] (hydrogen atom)	88.0
C-H	NC1CC([C]2CC2)C(=O)O1 + [H] (hydrogen atom)	105.5
C-H	NC1CC(C2[CH]C2)C(=O)O1 + [H] (hydrogen atom)	108.8